# Bond strengths (computed, gas phase, 298.15 K, from a machine-learned potential, ±0.5 kcal/mol)

## Oc1ccc(-c2cccs2)cc1

bond  radicals formed                                bond dissociation enthalpy (kcal/mol)
O-H   [O]c1ccc(-c2cccs2)cc1 + hydrogen atom, [H]     83.6
C-O   hydroxyl radical, [OH] + [c]1ccc(-c2cccs2)cc1  111.7
C-H   Oc1c[c]c(-c2cccs2)cc1 + hydrogen atom, [H]     112.7
C-H   Oc1[c]cc(-c2cccs2)cc1 + hydrogen atom, [H]     113.3
C-H   Oc1ccc(-c2[c]ccs2)cc1 + hydrogen atom, [H]     115.1
C-H   Oc1ccc(-c2c[c]cs2)cc1 + hydrogen atom, [H]     115.3
C-H   Oc1ccc(-c2cc[c]s2)cc1 + hydrogen atom, [H]     117.6
C-C   Oc1cc[c]cc1 + [c]1cccs1                        124.3

## Oc1ccc(Br)cc1

bond  radicals formed                        bond dissociation enthalpy (kcal/mol)
C-Br  Oc1cc[c]cc1 + bromine atom, [Br]       82.6
O-H   [O]c1ccc(Br)cc1 + hydrogen atom, [H]   86.9
C-O   hydroxyl radical, [OH] + Brc1cc[c]cc1  111.6
C-H   Oc1c[c]c(Br)cc1 + hydrogen atom, [H]   114.0
C-H   Oc1[c]cc(Br)cc1 + hydrogen atom, [H]   115.0

## Oc1ccc(C(F)(F)F)cc1

bond  radicals formed                              bond dissociation enthalpy (kcal/mol)
O-H   [O]c1ccc(C(F)(F)F)cc1 + hydrogen atom, [H]   90.1
C-C   Oc1cc[c]cc1 + F[C](F)F                       112.0
C-O   hydroxyl radical, [OH] + FC(F)(F)c1cc[c]cc1  112.3
C-H   Oc1[c]cc(C(F)(F)F)cc1 + hydrogen atom, [H]   113.9
C-H   Oc1c[c]c(C(F)(F)F)cc1 + hydrogen atom, [H]   114.2
C-F   Oc1ccc([C](F)F)cc1 + fluorine atom, [F]      120.1

## Oc1ccc(C2CC2)cc1

bond  radicals formed                             bond dissociation enthalpy (kcal/mol)
O-H   [O]c1ccc(C2CC2)cc1 + hydrogen atom, [H]     84.8
C-H   Oc1ccc([C]2CC2)cc1 + hydrogen atom, [H]     97.3
C-H   Oc1ccc(C2[CH]C2)cc1 + hydrogen atom, [H]    108.1
C-O   hydroxyl radical, [OH] + [c]1ccc(C2CC2)cc1  111.3
C-H   Oc1c[c]c(C2CC2)cc1 + hydrogen atom, [H]     112.1
C-C   Oc1cc[c]cc1 + [CH]1CC1                      112.9
C-H   Oc1[c]cc(C2CC2)cc1 + hydrogen atom, [H]     113.1

## Oc1ccc(Cc2ccccc2)cc1

bond  radicals formed                                 bond dissociation enthalpy (kcal/mol)
C-H   Oc1ccc([CH]c2ccccc2)cc1 + hydrogen atom, [H]    82.6
O-H   [O]c1ccc(Cc2ccccc2)cc1 + hydrogen atom, [H]     86.2
C-C   [CH2]c1ccc(O)cc1 + phenyl radical, [c]1ccccc1   90.1
C-C   Oc1cc[c]cc1 + benzyl radical, [CH2]c1ccccc1     91.2
C-O   hydroxyl radical, [OH] + [c]1ccc(Cc2ccccc2)cc1  111.3
C-H   Oc1ccc(Cc2c[c]ccc2)cc1 + hydrogen atom, [H]     112.4
C-H   Oc1ccc(Cc2[c]cccc2)cc1 + hydrogen atom, [H]     112.5
C-H   Oc1c[c]c(Cc2ccccc2)cc1 + hydrogen atom, [H]     112.6
C-H   Oc1ccc(Cc2cc[c]cc2)cc1 + hydrogen atom, [H]     112.9
C-H   Oc1[c]cc(Cc2ccccc2)cc1 + hydrogen atom, [H]     113.0

## Oc1ccc(Cl)cc1

bond  radicals formed                        bond dissociation enthalpy (kcal/mol)
O-H   [O]c1ccc(Cl)cc1 + hydrogen atom, [H]   86.6
C-Cl  Oc1cc[c]cc1 + chlorine atom, [Cl]      97.4
C-O   hydroxyl radical, [OH] + Clc1cc[c]cc1  111.5
C-H   Oc1[c]cc(Cl)cc1 + hydrogen atom, [H]   113.5
C-H   Oc1c[c]c(Cl)cc1 + hydrogen atom, [H]   114.5